**Calculated bond dissociation enthalpy by substituent (gas phase, 298.15 K, machine-learned potential, ±0.02 eV)**

| substituent | molecule | product | bond dissociation enthalpy (eV) |
| --- | --- | --- | --- |
| acetamido | CC(=O)NCC(CN)OC(C)=O | CC(=O)NC[CH]CN + CC([O])=O | 4.014 |
| aminomethyl | CC(=O)OC(CN)CCN | CC([O])=O + NC[CH]CCN | 3.971 |
| H | CC(=O)OC(C)CN | CC([O])=O + C[CH]CN | 3.964 |
| 4-aminophenyl | CC(=O)OC(CN)Cc1ccc(N)cc1 | CC([O])=O + NC[CH]Cc1ccc(N)cc1 | 3.962 |
| ethynyl | C#CCC(CN)OC(C)=O | C#CC[CH]CN + CC([O])=O | 3.955 |
| trimethylsilyl | CC(=O)OC(CN)C[Si](C)(C)C | CC([O])=O + C[Si](C)(C)C[CH]CN | 3.875 |
| isopropenyl | C=C(C)CC(CN)OC(C)=O | C=C(C)C[CH]CN + CC([O])=O | 3.955 |

| substituent | molecule | product | bond dissociation enthalpy (eV) |
| --- | --- | --- | --- |
| carbamoyl | CC(=O)CC(O)C(N)=O | [CH3] + NC(=O)C(O)C[C]=O | 3.763 |
| tert-butyl | CC(=O)CC(O)C(C)(C)C | [CH3] + CC(C)(C)C(O)C[C]=O | 3.715 |
| trifluoromethyl | CC(=O)CC(O)C(F)(F)F | [CH3] + O=[C]CC(O)C(F)(F)F | 3.783 |
| 4-(trifluoromethyl)phenyl | CC(=O)CC(O)c1ccc(C(F)(F)F)cc1 | [CH3] + O=[C]CC(O)c1ccc(C(F)(F)F)cc1 | 3.739 |
| hydroxymethyl | CC(=O)CC(O)CO | [CH3] + O=[C]CC(O)CO | 3.739 |
| 4-fluorophenyl | CC(=O)CC(O)c1ccc(F)cc1 | [CH3] + O=[C]CC(O)c1ccc(F)cc1 | 3.729 |
| hydroxy | CC(=O)CC(O)O | [CH3] + O=[C]CC(O)O | 3.745 |
| 4-methylphenyl | CC(=O)CC(O)c1ccc(C)cc1 | [CH3] + Cc1ccc(C(O)C[C]=O)cc1 | 3.718 |
| amino | CC(=O)CC(N)O | [CH3] + NC(O)C[C]=O | 3.734 |
| chloromethyl | CC(=O)CC(O)CCl | [CH3] + O=[C]CC(O)CCl | 3.752 |
| acetyl | CC(=O)CC(O)C(C)=O | [CH3] + CC(=O)C(O)C[C]=O | 3.754 |
| propargyl | C#CCC(O)CC(C)=O | C#CCC(O)C[C]=O + [CH3] | 3.736 |
| 4-nitrophenyl | CC(=O)CC(O)c1ccc([N+](=O)[O-])cc1 | [CH3] + O=[C]CC(O)c1ccc([N+](=O)[O-])cc1 | 3.749 |
| 2-hydroxyethyl | CC(=O)CC(O)CCO | [CH3] + O=[C]CC(O)CCO | 3.741 |
| 4-methoxyphenyl | COc1ccc(C(O)CC(C)=O)cc1 | COc1ccc(C(O)C[C]=O)cc1 + [CH3] | 3.717 |
| formyl | CC(=O)CC(O)C=O | [CH3] + O=[C]CC(O)C=O | 3.751 |
| nitro | CC(=O)CC(O)[N+](=O)[O-] | [CH3] + O=[C]CC(O)[N+](=O)[O-] | 3.793 |
| cyclopropyl | CC(=O)CC(O)C1CC1 | [CH3] + O=[C]CC(O)C1CC1 | 3.715 |
| fluoro | CC(=O)CC(O)F | [CH3] + O=[C]CC(O)F | 3.765 |
| carboxymethyl | CC(=O)CC(O)CC(=O)O | [CH3] + O=[C]CC(O)CC(=O)O | 3.710 |

| substituent | molecule | product | bond dissociation enthalpy (eV) |
| --- | --- | --- | --- |
| aminomethyl | NCC1C=C1C=O | NCC1[C]=C1C=O + [H] | 4.655 |
| H | O=CC1=CC1 | O=CC1=[C]C1 + [H] | 4.727 |
| methoxycarbonyl | COC(=O)C1C=C1C=O | COC(=O)C1[C]=C1C=O + [H] | 4.804 |
| 4-(trifluoromethyl)phenyl | O=CC1=CC1c1ccc(C(F)(F)F)cc1 | O=CC1=[C]C1c1ccc(C(F)(F)F)cc1 + [H] | 4.615 |
| chloro | O=CC1=CC1Cl | O=CC1=[C]C1Cl + [H] | 4.750 |
| trimethylsilyl | C[Si](C)(C)C1C=C1C=O | C[Si](C)(C)C1[C]=C1C=O + [H] | 4.641 |
| 2-thienyl | O=CC1=CC1c1cccs1 | O=CC1=[C]C1c1cccs1 + [H] | 4.528 |